Enthalpies of isomers (computed, gas phase, 298.15 K)

C10H18N2O2 (±0.2 kcal/mol):

isomer,relative enthalpy (kcal/mol)
CC[C@]1(C(N)=O)CC[C@H]2[C@@H](C1)[C@H]2NO,0.0
CC[C@]1(C(N)=O)CC[C@@H]2[C@H](C1)[C@H]2NO,0.1
CC[C@]1(C(N)=O)CC[C@@H]2[C@H](C1)[C@@H]2NO,1.3
CC[C@]1(C(N)=O)CC[C@H]2[C@H](C1)[C@H]2NO,28.3

C11H18O (±0.5 kcal/mol):

isomer,relative enthalpy (kcal/mol)
C1C[C@H]2CCC[C@]23OCC[C@@H]3C1,0.0
C1CO[C@]23CCC[C@H]2CC[C@@H]3C1,1.2
CC(C)c1ccc(C(C)(C)C)o1,4.3
CC(C)(C)[C@H]1C=CCC[C@@H]1C=O,13.6
CC(=O)[C@H]1CCC[C@@H](C2CC2)C1,14.5
CC[C@H]1C[C@@H](C2CC2)CCC1=O,15.3
C1C[C@H]2CC[C@]23CCOC[C@@H]3C1,19.2
C=CCCC(=O)/C=C/C(C)(C)C,24.1
C=C(C)[C@@H]1CC[C@@H]([C@H]2CO2)CC1,34.9
CC#C[C@H](CC=O)CC(C)(C)C,40.5
C=CC[C@H](C=C)OC/C=C/CC,54.1
C=C[C@H](CC)OC/C=C\C1CC1,60.1